Computed geometry (gas phase, Å, at the energy minimum)

**O=CCNCF, C3H6FNO**

Rotational constants (GHz): 9.348, 1.735, 1.704

12
O=CCNCF
O -0.307 -2.122 -1.323
C 0.497 1.655 -0.083
H -0.932 -2.663 0.510
N -0.085 0.470 -0.552
H 0.398 -0.634 1.207
H 0.403 0.057 -1.334
C -0.567 -1.877 -0.171
H 0.691 2.331 -0.911
F 1.737 1.445 0.558
C -0.390 -0.522 0.449
H -0.140 2.126 0.663
H -1.307 -0.266 0.987

**O=CCNC[N+](=O)[O-], C3H6N2O3**

Rotational constants (GHz): 5.318, 1.058, 0.993

14
O=CCNC[N+](=O)[O-]
O -0.289 -1.462 2.383
C 0.428 -0.509 2.205
H -0.613 1.517 -1.236
C 0.352 0.361 0.982
C -0.799 0.451 -1.141
H -1.720 0.191 -1.655
H 0.311 1.406 1.301
O 0.863 -1.180 -1.606
H -1.045 -0.954 0.308
H 1.307 0.221 0.456
N -0.803 0.019 0.189
N 0.297 -0.185 -2.025
O 0.502 0.357 -3.096
H 1.207 -0.234 2.933

**O=[N+]([O-])CNCC(F)(F)F, C3H5F3N2O2**

Rotational constants (GHz): 3.186, 0.588, 0.568

15
O=[N+]([O-])CNCC(F)(F)F
O -2.085 1.081 -2.420
F 2.141 0.079 1.764
C 0.667 -0.584 0.060
C 1.600 -0.994 1.172
N -1.218 1.175 -1.570
F 2.600 -1.737 0.688
H 1.273 -0.136 -0.731
H 0.026 1.181 0.869
O -0.177 1.802 -1.672
N -0.360 0.294 0.580
H 0.204 -1.491 -0.325
H -2.245 1.074 0.238
F 0.988 -1.705 2.117
H -1.925 -0.495 -0.534
C -1.490 0.455 -0.237

**O=[N+]([O-])CNCC1CC1, C5H10N2O2**

Rotational constants (GHz): 3.880, 0.784, 0.736

19
O=[N+]([O-])CNCC1CC1
H 0.934 -2.771 2.099
C -0.587 -0.269 0.218
H 2.094 -0.733 0.071
N -0.717 1.447 -2.285
H -1.635 -0.530 0.380
H 2.431 -0.761 1.863
H -0.269 -0.733 -0.724
O -1.522 1.560 -3.193
N -0.494 1.187 0.168
H -2.260 1.493 -0.878
H -0.010 -0.472 2.320
C -1.218 1.796 -0.866
O 0.450 1.112 -2.404
H -1.142 2.880 -0.835
C 0.847 -2.177 1.203
C 0.268 -0.800 1.328
C 1.739 -0.975 1.063
H 0.617 -2.735 0.307
H 0.474 1.479 0.166

**O=[N+]([O-])CNC[N+](=O)[O-], C2H5N3O4**

Rotational constants (GHz): 4.025, 0.820, 0.766

14
O=[N+]([O-])CNC[N+](=O)[O-]
N 0.570 -0.579 -0.340
N -1.290 -1.515 0.911
H 2.181 0.557 0.292
O 1.112 2.907 0.033
C -0.834 -0.765 -0.331
H -1.165 -1.369 -1.167
O -2.356 -2.097 0.815
O 0.229 1.780 -1.601
N 0.777 1.874 -0.516
H 1.001 -0.841 -1.208
H 0.699 0.746 1.247
C 1.097 0.580 0.252
O -0.603 -1.435 1.912
H -1.417 0.157 -0.302

**OCCNCF, C3H8FNO**

Rotational constants (GHz): 4.839, 2.935, 2.005

14
OCCNCF
H -0.059 0.449 -1.576
H -1.067 -1.377 0.499
H 1.125 1.015 0.978
H -1.532 1.454 -0.014
H 2.208 -0.532 -1.100
H -2.431 0.405 1.139
N -1.052 -0.532 -0.050
C -1.483 0.591 0.645
H 1.564 -1.198 0.401
O 1.758 0.864 0.268
F -0.608 0.991 1.714
C 1.460 -0.381 -0.322
C 0.080 -0.441 -0.960
H 0.039 -1.308 -1.622